Geometry, computed (gas phase, Å, at the energy minimum)

**COC(=O)[C@@H]1CC[C@H]2CCCc3cnncc3[C@@H]2CC1, C16H22N2O2**

Rotational constants (GHz): 0.700, 0.179, 0.156

42
COC(=O)[C@@H]1CC[C@H]2CCCc3cnncc3[C@@H]2CC1 C16H22N2O2
H -2.581 1.595 0.454
C 0.610 -2.835 1.598
C -1.637 1.220 -1.409
H 2.023 0.765 3.872
H 0.129 -3.318 0.755
O -0.266 -0.282 -4.404
H 0.921 1.601 -1.358
C -0.711 0.665 0.957
C 1.330 0.555 3.057
H 1.526 0.369 -2.440
C -0.624 0.359 -2.164
H 1.515 -1.326 -0.850
H -0.062 1.538 0.814
H 1.722 1.058 2.170
H -0.329 0.837 4.407
C -0.156 0.039 -5.796
H -0.890 -0.699 -2.120
C 0.811 0.551 -1.636
N 1.132 -3.669 2.491
C -1.926 0.826 0.037
C 1.271 -0.918 2.801
H -0.663 -1.270 0.068
C -1.150 0.647 2.425
H -1.102 0.417 -6.173
H 0.613 0.792 -5.949
C -0.058 1.118 3.388
C 0.068 -0.616 0.553
C 0.643 -1.440 1.681
H -2.020 1.293 2.551
H -1.275 2.249 -1.440
H 0.001 2.208 3.363
H -2.581 1.219 -1.958
H 0.112 -0.888 -6.288
H -1.477 -0.361 2.691
C 1.188 -0.358 -0.466
N 1.737 -3.165 3.566
H 2.051 0.071 0.050
C -0.622 0.753 -3.622
H -2.498 -0.108 0.063
C 1.792 -1.844 3.707
O -0.861 1.853 -4.050
H 2.292 -1.505 4.606

**COC(=O)[C@@H]1CC[C@H]2CCCc3cnncc3[C@H]2CC1, C16H22N2O2**

Rotational constants (GHz): 0.629, 0.221, 0.188

42
COC(=O)[C@@H]1CC[C@H]2CCCc3cnncc3[C@H]2CC1 C16H22N2O2
N 3.840 -0.192 -3.093
C 3.720 0.791 -2.208
H -3.996 -3.872 0.228
H 2.018 -0.893 1.094
H 1.069 0.439 1.688
O -3.450 -2.030 1.018
C 1.007 -0.482 1.109
O -1.615 -2.786 -0.019
C 0.148 2.356 0.140
H 0.446 -1.532 2.876
H 1.583 3.919 -0.056
H 4.500 1.541 -2.257
H -0.524 1.219 -1.523
C 1.921 -1.098 -2.231
H 0.285 -2.477 1.410
H -1.799 -1.492 2.798
C 1.738 -0.093 -1.275
C 0.562 -0.177 -0.336
C -4.223 -2.816 0.104
C -1.812 0.253 1.585
C -0.377 1.044 -0.451
H 0.325 2.250 1.213
H 3.539 2.707 -0.540
H -2.238 -0.031 -0.505
C -2.122 -2.103 0.835
C 1.399 2.941 -0.505
C 2.697 0.910 -1.263
H -1.203 0.896 2.222
H -5.259 -2.614 0.351
H 2.741 1.759 0.698
N 2.921 -1.156 -3.105
C 0.117 -1.488 1.836
H -4.007 -2.525 -0.921
C 2.661 2.092 -0.340
H -0.019 -1.039 -0.676
H -0.655 3.091 0.045
H -2.376 1.621 0.040
C -1.395 -1.212 1.823
H 1.213 -1.915 -2.298
C -1.760 0.723 0.127
H 1.222 3.114 -1.570
H -2.840 0.359 1.931

**COC(=O)[C@@H]1CC[C@@H]2CCN(CCO)C[C@H]2C1, C13H23NO3**

Rotational constants (GHz): 0.762, 0.259, 0.224

40
COC(=O)[C@@H]1CC[C@@H]2CCN(CCO)C[C@H]2C1 C13H23NO3
H -4.174 2.451 -2.334
H -0.532 -2.114 0.795
C 0.581 -1.176 -0.785
H 0.184 2.228 -1.278
H 2.231 0.705 0.404
H 0.795 -3.097 0.179
C -3.583 2.399 -1.424
H -0.977 -0.989 -3.875
C -1.997 0.966 -2.361
C -0.267 -0.682 -3.110
C 1.832 0.285 3.046
C 0.277 0.264 -0.377
H -0.412 -0.164 3.542
H 1.786 0.183 5.189
H -3.981 1.614 -0.787
C -0.341 -1.624 -1.912
H 1.296 -2.192 2.436
O -2.210 2.137 -1.736
C 0.501 -2.077 0.438
O -0.086 -0.092 4.448
C 1.395 -1.562 1.553
N 1.045 -0.191 1.914
H 2.903 0.061 2.926
H 0.936 1.707 1.079
C 0.398 1.201 -1.572
H -1.369 -1.660 -1.543
H 0.733 -0.729 -3.547
H 1.616 -1.196 -1.156
O -2.887 0.200 -2.632
H -0.754 0.299 -0.002
H 2.450 -1.611 1.232
C 1.186 0.692 0.763
H -3.587 3.351 -0.907
H -0.359 1.421 -3.568
H 1.426 1.173 -1.945
H 1.537 -1.374 4.405
C -0.534 0.768 -2.707
H 1.718 1.369 3.093
H -0.080 -2.639 -2.222
C 1.306 -0.306 4.342

**COC(=O)[C@@H]1CC[C@H]2CCN(CCO)C[C@@H]2C1, C13H23NO3**

Rotational constants (GHz): 0.824, 0.218, 0.184

40
COC(=O)[C@@H]1CC[C@H]2CCN(CCO)C[C@@H]2C1 C13H23NO3
O -3.388 -1.973 -2.562
H -2.946 0.008 -2.961
N -0.713 -1.392 -2.063
C 1.021 -2.367 -0.629
H 0.898 -1.784 2.070
C 1.653 -1.198 1.536
H 0.285 -2.966 -0.084
H 2.115 0.030 3.260
O 1.793 2.892 2.937
H 0.176 4.247 4.475
C 0.554 0.982 2.123
C -1.254 -1.264 -3.412
O -0.450 2.920 3.005
H 2.641 0.709 1.736
H 1.311 -1.634 -2.632
H 0.344 -3.112 -2.537
H -1.385 4.574 3.673
H -0.252 0.485 2.670
H -1.455 0.470 -1.487
H -0.741 -0.478 -3.987
H -0.852 -0.773 0.542
H -2.766 -2.153 -1.847
C 0.737 2.347 2.735
C -0.361 4.249 3.530
H -3.171 -1.045 -4.355
H 0.860 1.713 0.119
C 0.103 1.139 0.664
H 2.585 -1.767 1.584
H -1.097 -2.213 -3.925
H 1.956 -2.931 -0.645
C -2.747 -0.994 -3.353
H 0.237 0.495 -2.001
C 1.831 0.155 2.215
H -0.830 1.704 0.624
C -0.071 -0.222 0.004
H 0.156 4.899 2.829
C -0.518 -0.087 -1.442
C 1.216 -1.038 0.086
C 0.530 -2.154 -2.051
H 1.995 -0.474 -0.445